Length of the C=O bond by substituent (computed, gas phase)

substituent	molecule	length of the C=O bond (Å)
methoxycarbonyl	COC(=O)CC(=O)OC(C)C	1.203
2-thienyl	CC(C)OC(=O)Cc1cccs1	1.204
vinyl	C=CCC(=O)OC(C)C	1.204
fluoromethyl	CC(C)OC(=O)CCF	1.205
carboxymethyl	CC(C)OC(=O)CCC(=O)O	1.206
allyl	C=CCCC(=O)OC(C)C	1.206
trimethylsilyl	CC(C)OC(=O)C[Si](C)(C)C	1.208
carbamoyl	CC(C)OC(=O)CC(N)=O	1.211